Geometry (computed, isolated molecules, Å, at the energy minimum)

33
C11H18BrNO2
H -0.2149 -3.2806 2.1578
H 2.0103 0.4192 3.3098
O 0.0173 1.6416 -2.4837
H -0.7850 -4.1842 0.7506
C -0.3480 0.2667 2.3199
H -1.6295 2.3755 -1.4831
H -0.6949 2.1044 0.7079
C -0.0157 1.8721 -0.1108
H 0.0612 1.7534 -4.4956
H -1.3099 0.8217 -3.8648
H 0.8575 -2.9638 -0.6905
C -1.3670 0.2195 -1.0860
H 0.8645 -4.4247 1.3442
C -0.8413 1.6260 -1.3639
C 0.7023 0.5476 0.1981
H 1.4298 -2.0790 0.7374
H 0.4773 -0.8193 -1.4631
H -1.8216 -0.2487 -1.9564
Br 1.1653 3.4027 -0.2428
H -2.1023 0.2423 -0.2797
H -2.2598 0.2809 3.5376
C -0.6829 1.7029 -3.7067
N 0.8056 0.2419 1.6215
C 1.9384 0.8552 2.3169
C -1.3669 0.3202 2.9670
C 0.5645 -2.5788 0.2937
H -1.3130 2.5958 -3.7475
H 2.8478 0.6306 1.7630
C 0.0772 -3.6878 1.1919
H 1.7209 0.5801 -0.1829
C -0.1270 -0.5211 -0.6006
O -0.4970 -1.6514 0.1336
H 1.8366 1.9388 2.4072
SMILES: C#CN(C)[C@@H]1[C@@H](Br)[C@@H](OC)C[C@@H]1OCC

33
C11H18BrNO2
Br -2.1153 1.3515 1.9199
H -2.4250 -2.3177 -1.7863
H 2.5693 -4.1896 1.3790
C -0.5355 -0.3533 0.2050
H -3.0295 -0.9184 -0.8782
H 0.0168 0.2444 -4.1809
O 1.6232 -1.0131 1.2067
C 0.9917 -0.1297 0.3143
C 0.0172 2.0184 0.0902
C -0.5798 -0.6012 -2.1626
C -0.2800 -0.1253 -3.2321
H -0.8549 -0.9258 1.0744
H -2.0981 3.6424 -0.0621
H -0.8177 4.0976 -1.2159
N -0.9107 -1.1409 -0.9702
C -1.0931 4.0608 -0.1576
H 2.1746 -2.3438 -0.2669
H 0.6925 -2.7581 0.5950
C 2.4946 -3.1551 1.7107
H -2.3431 -2.3093 -0.0151
C 1.6978 -2.3435 0.7198
H 0.2276 2.0531 -0.9905
C 1.1449 1.3001 0.8016
H 3.4981 -2.7477 1.8142
H 0.9765 1.3384 1.8789
O -0.1493 3.3134 0.5817
C -2.2608 -1.6966 -0.9106
H -1.9317 1.1804 -0.5319
C -1.1753 1.0549 0.2375
H 1.4298 -0.2389 -0.6861
H 2.0137 -3.1366 2.6868
H -1.0902 5.0666 0.2506
H 2.1214 1.7223 0.5808
SMILES: C#CN(C)[C@@H]1[C@@H](Br)[C@@H](OC)C[C@H]1OCC